Computed enthalpies of isomers (isolated molecules, 298.15 K):

**C8H7F3O2 (±0.2 kcal/mol)**

| isomer | relative enthalpy (kcal/mol) |
| --- | --- |
| C#CC[C@H]1COC(=O)[C@H]1C(F)(F)F | 2.0 |
| C#CC[C@H]1COC(=O)[C@@H]1C(F)(F)F | 0.0 |

**C7H14O3S (±0.5 kcal/mol)**

| isomer | relative enthalpy (kcal/mol) |
| --- | --- |
| CC(C)/C=C\OCS(C)(=O)=O | 36.6 |
| C=CCC[C@H](O)[C@@H](O)[S@@](C)=O | 36.4 |
| C[S@](=O)CC(O)(O)C1CCC1 | 32.1 |
| COCCSC(=O)CCOC | 30.1 |
| CC(C)C/C=C\OS(C)(=O)=O | 22.0 |
| CCS(=O)(=O)[C@H]1CCCOC1 | 18.1 |
| CC[C@H]1CO[C@@H](S(C)(=O)=O)C1 | 17.6 |
| C[C@H]1COCC[C@@H]1S(C)(=O)=O | 16.7 |
| CC(C)CC(=O)CS(C)(=O)=O | 10.0 |
| CC(=O)CC(C)(C)S(C)(=O)=O | 6.7 |
| CS(=O)(=O)C1(O)CCCCC1 | 2.9 |
| CSCOC(=O)OCC(C)C | 0.0 |

**C18H38N2O2SSi (±0.3 kcal/mol)**

| isomer | relative enthalpy (kcal/mol) |
| --- | --- |
| CC(C)(C)[C@H]1CN[C@H](S(N)(=O)=O)[C@@H]2C[C@](C)([Si](C)(C)C)CCC[C@H]21 | 4.7 |
| CC(C)(C)[C@H]1CN[C@H](S(N)(=O)=O)[C@H]2C[C@@](C)([Si](C)(C)C)CCC[C@H]21 | 2.5 |
| CC(C)(C)[C@H]1CN[C@H](S(N)(=O)=O)[C@H]2C[C@](C)([Si](C)(C)C)CCC[C@@H]21 | 2.2 |
| CC(C)(C)[C@H]1CN[C@H](S(N)(=O)=O)[C@H]2C[C@@](C)([Si](C)(C)C)CCC[C@@H]21 | 0.0 |